One bond to hydrogen stretched or pressed: calculated positions (Å) and forces (eV/Å, ±0.009); atoms in the order of the SMILES, hydrogens last

molecule,bond,relaxed length (Å),length (Å),"force on H, away from its neighbour (eV/Å)",energy above the relaxed shape (eV)
C=C(C)/C=C(\C(=O)O)C1CC1,C11–H22,1.079,0.993,3.891,0.154
NC(=O)c1ccnc(O)c1,N1–H12,1.004,1.205,-5.113,0.630

**C=C(C)/C=C(\C(=O)O)C1CC1**

C1: at (2.049, -1.845, -1.603); force (-0.023, 0.026, 0.014)
C2: at (1.089, -1.592, -0.697); force (0.018, -0.011, -0.030)
C3: at (0.412, -2.714, 0.034); force (0.015, 0.006, 0.033)
C4: at (0.765, -0.190, -0.433); force (-0.032, -0.021, 0.026)
C5: at (-0.153, 0.358, 0.380); force (0.040, -0.001, -0.022)
C6: at (-1.169, -0.404, 1.159); force (-0.006, -0.011, 0.022)
O7: at (-2.056, -1.076, 0.703); force (-0.011, -0.003, -0.018)
O8: at (-1.041, -0.185, 2.487); force (0.001, 0.007, -0.001)
C9: at (-0.283, 1.832, 0.562); force (0.014, -0.023, -0.049)
C10: at (-0.037, 2.770, -0.579); force (0.011, -0.023, -0.004)
C11: at (-1.441, 2.545, -0.088); force (1.646, -2.760, -1.964)
H12: at (2.350, -2.856, -1.835); force (0.000, -0.005, -0.002)
H13: at (2.548, -1.040, -2.127); force (0.001, -0.014, 0.004)
H14: at (0.891, -3.659, -0.212); force (0.003, 0.003, 0.005)
H15: at (0.475, -2.570, 1.114); force (0.000, -0.003, -0.017)
H16: at (-0.643, -2.774, -0.222); force (-0.014, -0.001, -0.007)
H17: at (1.400, 0.514, -0.958); force (0.015, 0.019, -0.008)
H18: at (-1.781, -0.644, 2.905); force (0.005, -0.004, 0.003)
H19: at (-0.016, 2.186, 1.548); force (-0.002, 0.009, 0.017)
H20: at (0.434, 3.716, -0.357); force (-0.012, -0.010, 0.000)
H21: at (0.224, 2.345, -1.536); force (0.004, 0.001, 0.012)
H22: at (-1.887, 3.271, 0.422); force (-1.724, 2.853, 2.008)
H23: at (-2.091, 1.950, -0.713); force (0.048, -0.034, -0.018)

**NC(=O)c1ccnc(O)c1**

N1: at (0.761, -2.389, 1.094); force (1.235, -4.553, 0.281)
C2: at (0.668, -1.878, -0.165); force (0.052, -0.308, 0.047)
O3: at (0.991, -2.506, -1.153); force (0.003, 0.025, -0.090)
C4: at (0.164, -0.467, -0.265); force (0.025, -0.031, 0.047)
C5: at (-0.362, -0.045, -1.487); force (-0.022, 0.018, -0.032)
C6: at (-0.824, 1.253, -1.586); force (0.008, -0.023, -0.005)
N7: at (-0.787, 2.132, -0.572); force (0.000, 0.005, 0.016)
C8: at (-0.275, 1.715, 0.570); force (0.012, -0.027, 0.007)
O9: at (-0.222, 2.594, 1.591); force (0.001, -0.001, -0.002)
C10: at (0.217, 0.426, 0.791); force (-0.014, 0.047, 0.014)
H11: at (0.256, -1.972, 1.852); force (-0.059, -0.106, 0.124)
H12: at (1.041, -3.558, 1.177); force (-1.245, 4.942, -0.418)
H13: at (-0.393, -0.725, -2.325); force (0.004, 0.002, 0.013)
H14: at (-1.244, 1.622, -2.511); force (0.003, -0.006, 0.007)
H15: at (-0.591, 3.418, 1.253); force (-0.004, 0.015, -0.002)
H16: at (0.648, 0.181, 1.750); force (0.001, 0.001, -0.006)